Distorted molecules, calculated positions (pm) and forces (nN, ±0.014). Atoms in the order of the SMILES, hydrogens last

C#CCCC(=S)OCCC=C

Energy above the relaxed shape: 85 zJ

Positions:
C1 39.3 -266.6 -167.4
C2 3.9 -239.4 -55.5
C3 -35.6 -205.7 81.1
C4 81.5 -151.1 164.4
C5 129.5 -18.8 111.5
S6 275.7 5.5 43.6
O7 33.5 72.2 127.9
C8 51.2 203.9 73.4
C9 8.4 207.0 -72.4
C10 -136.2 172.6 -90.0
C11 -179.8 66.2 -157.2
H12 70.8 -291.0 -265.8
H13 -115.8 -131.9 78.5
H14 -74.6 -294.9 130.1
H15 46.9 -136.1 266.8
H16 164.3 -221.3 164.2
H17 155.3 233.4 84.7
H18 -25.4 279.7 146.9
H19 71.0 138.7 -129.7
H20 27.8 308.0 -109.3
H21 -208.2 239.3 -43.4
H22 -285.4 45.4 -166.9
H23 -110.8 -3.0 -203.6

Forces:
C1 0.022 -0.007 -0.046
C2 -0.018 0.016 0.062
C3 0.008 -0.048 -0.004
C4 -0.019 0.039 0.018
C5 0.062 -0.012 0.032
S6 0.011 0.031 -0.024
O7 -0.199 0.327 0.012
C8 -3.246 2.986 3.026
C9 -0.261 0.228 0.278
C10 -0.038 -0.028 -0.057
C11 0.001 -0.007 -0.004
H12 -0.004 0.003 -0.002
H13 -0.012 0.017 -0.003
H14 0.002 0.008 -0.012
H15 0.007 -0.006 -0.019
H16 0.000 0.009 0.002
H17 -0.169 0.157 0.213
H18 3.742 -3.667 -3.565
H19 0.045 -0.054 0.061
H20 0.011 0.001 0.014
H21 0.055 0.001 0.004
H22 0.011 0.007 0.003
H23 -0.012 -0.004 0.009

Bond to hydrogen, length, relaxed length, force on H away from its neighbour:
C1–H12 106.2 106.2 0.000
C3–H13 109.0 109.0 0.020
C3–H14 109.0 109.0 -0.013
C4–H15 109.1 109.1 -0.021
C4–H16 108.6 108.6 -0.006
C8–H17 108.8 108.8 -0.097
C8–H18 130.4 108.8 -6.337
C9–H19 108.9 108.9 0.028
C9–H20 109.3 109.3 -0.002
C10–H21 108.6 108.6 -0.034
C11–H22 108.1 108.1 -0.012
C11–H23 108.2 108.2 -0.009

COC(=O)c1ccc(-c2ccc(F)cc2)s1

Energy above the relaxed shape: 108 zJ

Positions:
C1 497.9 -98.3 -138.3
O2 362.2 -69.2 -103.0
C3 332.1 -93.2 25.7
O4 411.0 -134.8 106.8
C5 191.5 -62.8 55.1
C6 131.5 -74.9 177.7
C7 -4.8 -38.2 174.8
C8 -47.1 1.4 49.9
C9 -181.1 45.4 10.1
C10 -199.9 132.2 -97.9
C11 -327.0 173.7 -135.1
C12 -435.4 127.8 -62.5
F13 -558.6 167.6 -97.6
C14 -421.0 41.9 45.0
C15 -291.9 -7.6 90.2
S16 81.1 -7.3 -64.2
H17 566.0 -38.0 -78.9
H18 506.3 -73.6 -243.5
H19 519.3 -203.4 -121.5
H20 185.4 -108.2 265.0
H21 -69.2 -38.2 261.4
H22 -114.1 169.1 -152.5
H23 -342.6 241.0 -218.0
H24 -508.5 7.6 98.3
H25 -281.0 -68.7 162.4

Forces:
C1 0.006 0.021 0.013
O2 0.011 0.000 -0.034
C3 -0.097 0.020 -0.016
O4 0.082 -0.031 0.067
C5 0.028 0.011 -0.055
C6 -0.065 0.001 -0.002
C7 0.069 -0.006 -0.006
C8 0.250 0.158 -0.254
C9 -1.294 -2.140 2.848
C10 -0.442 -0.312 0.452
C11 -0.048 0.036 -0.044
C12 0.556 -0.279 0.287
F13 0.034 -0.067 0.090
C14 2.281 -2.189 2.395
C15 -2.355 11.433 -13.627
S16 0.075 -0.014 0.022
H17 -0.017 -0.007 -0.011
H18 0.003 -0.001 0.002
H19 0.007 -0.013 0.002
H20 0.015 -0.004 0.014
H21 0.010 0.012 0.017
H22 0.012 -0.074 0.101
H23 0.005 0.001 -0.004
H24 -0.305 0.163 -0.161
H25 1.182 -6.714 7.902

Bond to hydrogen, length, relaxed length, force on H away from its neighbour:
C1–H17 108.6 108.6 -0.021
C1–H18 108.4 108.4 -0.002
C1–H19 108.6 108.6 0.014
C6–H20 107.9 107.9 0.020
C7–H21 107.9 107.9 0.008
C10–H22 108.2 108.2 -0.067
C11–H23 107.9 107.9 0.003
C14–H24 108.0 108.0 0.116
C15–H25 95.2 108.1 10.436

CS(=O)(=O)OCCCCCl

Energy above the relaxed shape: 193 zJ

Positions:
C1 -312.4 -56.4 75.3
S2 -144.4 -81.9 122.6
O3 -133.1 -220.1 179.4
O4 -98.7 30.6 192.8
O5 -63.6 -92.8 -14.2
C6 -34.4 28.4 -89.7
C7 100.9 17.3 -157.7
C8 208.2 -19.5 -50.5
C9 217.0 83.5 51.3
Cl10 254.9 248.5 -9.6
H11 -370.2 -42.8 169.2
H12 -345.6 -140.6 22.1
H13 -317.2 41.7 17.8
H14 -38.0 117.5 -25.7
H15 -114.5 38.9 -161.0
H16 90.8 -70.1 -219.3
H17 123.1 102.9 -208.5
H18 190.0 -111.0 -8.4
H19 314.2 -22.7 -111.8
H20 135.9 88.2 110.7
H21 312.8 67.2 114.1

Forces:
C1 0.361 4.003 1.011
S2 0.415 -8.384 0.759
O3 -0.612 6.273 -2.360
O4 0.698 2.091 1.459
O5 -0.153 0.446 0.115
C6 -0.560 1.482 0.335
C7 -1.314 -5.869 4.679
C8 4.134 3.835 -7.938
C9 8.633 0.996 1.375
Cl10 -0.705 0.016 -0.505
H11 0.745 -0.305 -0.917
H12 -0.726 -1.461 -1.279
H13 -0.012 -2.221 0.877
H14 0.000 -0.619 0.299
H15 -0.335 0.017 -0.667
H16 0.401 -0.241 -1.463
H17 0.938 3.407 -2.225
H18 -0.724 -3.697 1.603
H19 -3.966 -0.266 2.555
H20 -4.253 0.645 3.252
H21 -2.966 -0.145 -0.964

Bond to hydrogen, length, relaxed length, force on H away from its neighbour:
C1–H11 111.1 108.6 -1.200
C1–H12 105.0 108.6 2.049
C1–H13 113.8 108.7 -2.357
C6–H14 109.8 108.6 -0.328
C6–H15 107.7 109.0 0.692
C7–H16 107.4 109.0 0.997
C7–H17 102.0 109.1 4.172
C8–H18 102.4 109.2 4.093
C8–H19 122.5 108.9 -4.704
C9–H20 100.6 108.6 5.377
C9–H21 115.7 108.6 -2.959

CN(/C=C\[Si](C)(C)C)Cc1cccs1

Energy above the relaxed shape: 1868 zJ

Positions:
C1 159.5 -62.9 7.9
N2 67.0 -135.3 -90.6
C3 -61.2 -143.1 -70.8
C4 -152.5 -105.3 49.9
Si5 -119.9 -19.4 219.6
C6 -51.2 132.5 204.9
C7 -302.0 9.7 256.4
C8 -48.5 -132.8 321.1
C9 111.2 -120.3 -229.3
C10 127.8 19.8 -283.0
C11 222.1 62.9 -321.2
C12 195.8 214.3 -349.7
C13 57.0 235.9 -353.5
S14 -6.8 121.1 -300.3
H15 242.6 -98.7 -16.9
H16 146.6 41.8 22.7
H17 112.5 -111.8 117.8
H18 -132.5 -189.0 -152.1
H19 -252.2 -128.9 34.5
H20 -64.4 210.1 133.0
H21 52.6 125.7 203.9
H22 -52.0 182.7 307.4
H23 -360.0 72.0 192.4
H24 -295.3 74.4 374.4
H25 -366.1 -96.7 277.9
H26 61.1 -171.5 311.7
H27 -77.8 -223.7 345.3
H28 -47.6 -71.7 415.5
H29 207.9 -160.6 -226.1
H30 59.5 -187.7 -290.8
H31 318.2 24.0 -322.5
H32 256.6 278.7 -394.7
H33 13.4 327.0 -363.7

Forces:
C1 -16.326 -2.192 6.727
N2 4.893 3.268 -0.491
C3 -14.272 0.589 6.139
C4 9.885 -0.034 -4.834
Si5 -9.603 -4.467 -9.746
C6 4.013 8.377 3.940
C7 -1.104 -2.584 8.576
C8 9.733 1.548 6.056
C9 0.602 0.604 1.963
C10 -35.475 -19.812 14.131
C11 32.743 24.708 -13.780
C12 -2.380 -5.326 -0.728
C13 17.108 15.010 -6.257
S14 -17.507 -21.048 10.247
H15 11.774 -3.735 -2.194
H16 0.002 1.313 -1.070
H17 3.165 2.044 -4.850
H18 3.310 1.295 1.802
H19 -2.786 -1.101 -1.084
H20 -1.701 0.220 -1.010
H21 3.716 -1.011 -0.590
H22 -1.073 -0.429 -1.552
H23 -0.298 0.716 -0.895
H24 -0.986 -3.023 -5.177
H25 2.796 4.800 -0.783
H26 -2.001 2.684 -0.608
H27 -4.738 -6.243 1.386
H28 0.438 -1.254 0.043
H29 2.732 -0.725 -0.471
H30 -2.039 -0.920 -1.319
H31 2.485 -0.964 -0.185
H32 4.610 3.918 -2.315
H33 -1.712 3.772 -1.075

Bond to hydrogen, length, relaxed length, force on H away from its neighbour:
C1–H15 93.8 108.9 12.434
C1–H16 106.5 109.4 1.142
C1–H17 129.1 108.7 -6.053
C3–H18 117.5 108.6 -3.762
C4–H19 103.6 108.9 3.093
C6–H20 106.6 109.1 1.052
C6–H21 104.0 108.9 3.780
C6–H22 114.1 109.2 -1.575
C7–H23 106.5 109.1 1.119
C7–H24 134.7 109.1 -6.034
C7–H25 126.1 109.2 -5.607
C8–H26 116.6 109.0 -2.722
C8–H27 98.5 109.0 7.509
C8–H28 112.5 109.3 -0.642
C9–H29 104.8 109.1 2.785
C9–H30 104.9 109.0 2.370
C11–H31 103.7 108.0 2.667
C12–H32 99.3 107.9 6.410
C13–H33 101.5 107.6 4.229

C=C[C@H](O/C=C\CC#N)[S@@](C)=O

Energy above the relaxed shape: 266 zJ

Positions:
C1 128.7 205.6 -247.7
C2 109.8 123.6 -153.3
C3 -15.9 98.6 -79.1
O4 1.4 52.3 36.9
C5 -116.9 57.2 129.1
C6 -96.7 11.0 253.2
C7 33.1 -60.5 294.3
C8 73.3 -178.0 222.5
N9 99.1 -273.6 153.7
S10 -116.8 -18.7 -190.8
C11 -16.5 -170.6 -165.0
O12 -243.5 -49.3 -118.6
H13 232.7 219.1 -295.4
H14 55.6 266.5 -291.4
H15 195.8 63.1 -110.0
H16 -78.2 194.4 -93.3
H17 -199.2 99.4 90.4
H18 -186.5 7.5 312.1
H19 118.6 9.6 296.7
H20 25.6 -91.6 407.0
H21 -72.8 -248.0 -214.4
H22 -6.7 -183.1 -60.4
H23 80.5 -143.9 -216.1

Forces:
C1 5.522 3.953 -6.296
C2 2.274 -6.000 7.071
C3 -3.532 4.696 -10.577
O4 -2.443 -2.603 11.630
C5 8.957 -2.673 0.747
C6 0.576 -1.165 -2.386
C7 -0.419 1.697 5.241
C8 1.071 -6.799 -5.857
N9 -1.420 5.979 4.585
S10 -0.023 -1.236 0.135
C11 1.254 3.487 -2.641
O12 -0.285 0.568 0.305
H13 -2.807 -0.622 1.378
H14 -1.831 1.166 -0.557
H15 -1.609 1.190 -1.149
H16 0.656 -1.898 1.116
H17 -4.392 2.166 -2.262
H18 0.169 -0.019 0.911
H19 -0.687 -0.284 -0.507
H20 -0.105 0.771 -3.171
H21 0.085 -0.455 -0.172
H22 0.309 -0.587 1.529
H23 -1.323 -1.331 0.925

Bond to hydrogen, length, relaxed length, force on H away from its neighbour:
C1–H13 115.2 107.9 -3.177
C1–H14 104.7 108.1 2.189
C2–H15 113.7 108.3 -2.287
C3–H16 115.2 109.3 -2.072
C5–H17 100.3 107.9 5.390
C6–H18 107.4 107.8 0.359
C7–H19 110.6 109.1 -0.722
C7–H20 117.2 108.7 -3.248
C11–H21 107.7 108.7 0.361
C11–H22 105.8 108.8 1.610
C11–H23 112.8 108.8 -1.871

CC(=O)OCNC(=O)[C@H](N)Oc1ccccc1

Energy above the relaxed shape: 75 zJ

Positions:
C1 73.4 305.6 -71.5
C2 -44.3 221.3 -108.9
O3 -142.0 220.2 -56.2
O4 -17.1 141.6 -214.2
C5 -123.4 50.4 -247.2
N6 -142.9 -46.5 -145.0
C7 -73.4 -162.8 -143.1
O8 -9.1 -207.3 -236.2
C9 -84.6 -239.7 -11.0
N10 -205.5 -317.7 -13.6
O11 -97.8 -152.0 99.5
C12 12.0 -77.7 133.9
C13 133.6 -80.2 66.0
C14 238.3 0.4 111.2
C15 222.3 82.9 221.4
C16 99.5 85.6 287.5
C17 -5.1 5.8 244.3
H18 39.0 393.6 -18.3
H19 131.4 332.9 -159.0
H20 136.5 246.6 -4.9
H21 -214.8 107.0 -262.3
H22 -91.0 0.6 -337.7
H23 -186.7 -16.6 -59.4
H24 7.2 -298.1 0.1
H25 -205.0 -385.5 61.3
H26 -211.7 -367.9 -101.2
H27 148.8 -142.0 -21.1
H28 332.5 -2.3 58.5
H29 303.9 144.9 255.5
H30 85.4 150.0 373.1
H31 -101.0 6.7 294.2

Forces:
C1 0.579 0.090 -0.183
C2 13.646 0.592 -6.871
O3 -15.136 -0.033 8.288
O4 0.671 -0.854 -1.306
C5 0.257 0.294 0.031
N6 -0.005 -0.101 0.036
C7 -0.055 0.038 0.051
O8 0.024 -0.024 -0.034
C9 -0.011 0.011 -0.009
N10 0.011 0.053 -0.030
O11 -0.027 -0.017 0.006
C12 0.047 -0.008 -0.014
C13 0.025 0.043 0.028
C14 -0.071 -0.035 0.006
C15 0.020 0.029 0.019
C16 0.012 -0.003 0.008
C17 -0.044 0.013 0.023
H18 -0.016 0.002 -0.012
H19 0.088 0.052 0.020
H20 0.025 0.017 -0.017
H21 -0.051 -0.025 -0.033
H22 -0.021 0.002 -0.015
H23 -0.005 -0.060 0.031
H24 -0.004 -0.001 0.003
H25 0.000 -0.035 0.048
H26 0.001 -0.011 -0.011
H27 0.004 -0.017 -0.029
H28 0.032 0.001 -0.022
H29 -0.006 -0.008 -0.005
H30 -0.006 0.001 0.000
H31 0.018 -0.006 -0.005

Bond to hydrogen, length, relaxed length, force on H away from its neighbour:
C1–H18 108.4 108.4 0.001
C1–H19 108.5 108.5 0.044
C1–H20 109.1 109.1 -0.005
C5–H21 108.6 108.6 0.034
C5–H22 108.3 108.3 0.005
N6–H23 100.7 100.7 0.011
C9–H24 109.4 109.4 -0.003
N10–H25 101.0 101.0 0.059
N10–H26 101.2 101.2 0.015
C13–H27 107.9 107.9 0.034
C14–H28 108.0 108.0 0.039
C15–H29 108.0 108.0 -0.011
C16–H30 108.0 108.0 0.001
C17–H31 108.1 108.1 -0.018

C=C(/C=C/Oc1ccccc1)C1CCC1

Energy above the relaxed shape: 274 zJ

Positions:
C1 -139.2 -163.7 -312.8
C2 -75.1 -84.4 -217.4
C3 -164.1 -44.5 -105.2
C4 -110.6 28.0 -5.5
O5 -185.2 82.3 99.4
C6 -126.3 104.0 226.5
C7 -7.4 48.6 263.5
C8 42.7 78.9 384.5
C9 -20.7 163.7 466.1
C10 -142.6 228.2 430.4
C11 -192.9 195.3 299.7
C12 68.7 -48.9 -229.4
C13 150.1 -100.7 -343.6
C14 268.8 -101.6 -241.1
C15 171.4 -109.6 -131.5
H16 -97.0 -193.7 -401.1
H17 -246.6 -182.1 -297.5
H18 -260.1 -70.9 -94.7
H19 -4.7 72.2 -5.7
H20 42.6 -28.8 191.9
H21 139.5 34.4 419.9
H22 24.7 188.5 558.1
H23 -190.2 293.4 487.0
H24 -283.1 245.2 260.5
H25 72.9 60.8 -231.6
H26 126.4 -204.7 -369.2
H27 160.7 -45.4 -432.3
H28 344.8 -187.4 -248.9
H29 326.7 -12.0 -255.3
H30 141.4 -204.4 -101.9
H31 191.3 -44.5 -39.3

Forces:
C1 -1.012 3.529 5.470
C2 -4.604 -3.447 -2.616
C3 8.085 2.521 0.793
C4 2.291 2.969 1.750
O5 0.360 -1.291 -0.041
C6 -0.800 -0.615 -5.554
C7 1.464 -4.732 -4.986
C8 4.911 -2.461 1.353
C9 -3.809 3.977 2.056
C10 4.262 -6.773 -7.180
C11 -1.642 3.367 4.740
C12 -2.617 1.460 1.037
C13 1.795 -3.049 0.934
C14 4.045 -3.633 -3.839
C15 -0.740 6.290 3.548
H16 1.811 -1.271 -3.012
H17 0.992 -0.094 -0.309
H18 -5.318 -1.947 -0.288
H19 -2.473 -1.667 -0.301
H20 -1.450 2.537 2.422
H21 -1.730 0.678 -0.844
H22 0.443 0.303 1.528
H23 -3.045 4.508 4.161
H24 0.971 -0.800 0.331
H25 0.527 -0.113 0.519
H26 -0.251 0.402 0.129
H27 0.056 1.390 -1.680
H28 -1.765 1.764 0.004
H29 -0.006 0.913 0.948
H30 -0.491 -2.961 0.645
H31 -0.263 -1.751 -1.715

Bond to hydrogen, length, relaxed length, force on H away from its neighbour:
C1–H16 102.4 107.9 3.717
C1–H17 110.0 108.3 -0.996
C3–H18 100.1 108.3 5.583
C4–H19 114.8 108.3 -2.924
C7–H20 116.7 108.1 -3.790
C8–H21 112.3 108.1 -2.027
C9–H22 105.5 108.0 1.594
C10–H23 98.6 108.2 6.840
C11–H24 110.3 108.0 -1.274
C12–H25 109.8 109.4 -0.103
C13–H26 109.7 108.8 -0.357
C13–H27 105.1 108.8 2.156
C14–H28 114.9 108.7 -2.485
C14–H29 107.6 108.8 0.632
C15–H30 103.7 109.0 3.032
C15–H31 114.6 108.9 -2.420